# Heats of reaction (computed, gas phase, 298.15 K, from a machine-learned potential, ±0.6 kcal/mol)

| reaction | type | heat of reaction (kcal/mol) | Gibbs energy of reaction (kcal/mol) |
| --- | --- | --- | --- |
| C=Cc1cnc[nH]1 + ClCl = C=Cc1[nH]cnc1Cl + Cl | chlorination of the aromatic ring | -28.4 | -28.0 |